**Reaction thermochemistry, calculated (gas phase, 298.15 K, ±0.7 kcal/mol)**

reaction: heat of reaction (kcal/mol), ΔG (kcal/mol)
O=[N+]([O-])CC=CS + Cl ⇌ O=[N+]([O-])CC(Cl)CS: -13.8, -3.2
O=[N+]([O-])CC=CS + C ⇌ CC=CS + C[N+](=O)[O-]: 3.4, 0.1
O=[N+]([O-])CC=CS + C=CC=C ⇌ O=[N+]([O-])CC1CC=CCC1S: -41.2, -26.4
O=[N+]([O-])CC=CS + Br ⇌ O=[N+]([O-])CCC(S)Br: -14.4, -3.9
O=[N+]([O-])CC=CS + Cl ⇌ O=[N+]([O-])CCC(S)Cl: -12.4, -2.1
O=[N+]([O-])CC=CS + O ⇌ O=[N+]([O-])CCC(O)S: -11.2, -0.6
O=[N+]([O-])CC=CS + BrBr ⇌ O=[N+]([O-])CC(Br)C(S)Br: -23.6, -12.4
O=[N+]([O-])CC=CS + O ⇌ O=[N+]([O-])CC(O)CS: -12.1, -0.7
CC(=O)OC1CCN(OC(C)=O)C1 + ClCl ⇌ CC(=O)OC1CN(OC(C)=O)CC1Cl + Cl: -28.4, -27.7
CC(=O)OC1CCN(OC(C)=O)C1 + C ⇌ CC + CC(=O)OC1CCN(OC=O)C1: 9.5, 9.0
CC(=O)OC1CCN(OC(C)=O)C1 + ClCl ⇌ CC(=O)OC1CCN(OC(C)=O)C1Cl + Cl: -31.3, -30.8
CC(=O)OC1CCN(OC(C)=O)C1 + O ⇌ CC(=O)O + CC(=O)ON1CCC(O)C1: 3.2, 1.4
CC(=O)OC1CCN(OC(C)=O)C1 + C ⇌ CC + CC(=O)ON1CCC(OC=O)C1: 9.9, 9.6
Fc1cc(-c2ccccc2)n[nH]1 + ClCl ⇌ Fc1cc(-c2ccc(Cl)cc2)n[nH]1 + Cl: -29.5, -29.1
Fc1cc(-c2ccccc2)n[nH]1 + O[N+](=O)[O-] ⇌ O=[N+]([O-])c1ccc(-c2cc(F)[nH]n2)cc1 + O: -30.8, -29.5
Fc1cc(-c2ccccc2)n[nH]1 + ClCl ⇌ Fc1[nH]nc(-c2ccccc2)c1Cl + Cl: -23.3, -22.7
Fc1cc(-c2ccccc2)n[nH]1 + O[N+](=O)[O-] ⇌ O=[N+]([O-])c1c(-c2ccccc2)n[nH]c1F + O: -21.1, -19.6
CSC=Cc1cccc([N+](=O)[O-])c1 + Cl ⇌ CSCC(Cl)c1cccc([N+](=O)[O-])c1: -11.1, 0.5
CSC=Cc1cccc([N+](=O)[O-])c1 + Cl ⇌ CSC(Cl)Cc1cccc([N+](=O)[O-])c1: -11.3, 0.1
CSC=Cc1cccc([N+](=O)[O-])c1 + O[N+](=O)[O-] ⇌ CSC=Cc1cc([N+](=O)[O-])ccc1[N+](=O)[O-] + O: -24.3, -22.7
CSC=Cc1cccc([N+](=O)[O-])c1 + O[N+](=O)[O-] ⇌ CSC=Cc1cccc([N+](=O)[O-])c1[N+](=O)[O-] + O: -18.0, -16.1
CSC=Cc1cccc([N+](=O)[O-])c1 + O ⇌ CSC(O)Cc1cccc([N+](=O)[O-])c1: -8.3, 3.6
CSC=Cc1cccc([N+](=O)[O-])c1 + 3 [H][H] ⇌ CSC=Cc1cccc(N)c1 + 2 O: -109.1, -106.0
CSC=Cc1cccc([N+](=O)[O-])c1 + Br ⇌ CSC(Br)Cc1cccc([N+](=O)[O-])c1: -13.6, -2.0
CSC=Cc1cccc([N+](=O)[O-])c1 + Br ⇌ CSCC(Br)c1cccc([N+](=O)[O-])c1: -13.5, -1.8
COC(=O)CC=CCC=O + Cl ⇌ COC(=O)CCC(Cl)CC=O: -16.6, -5.3
COC(=O)CC=CCC=O + C ⇌ C=O + CCC=CCC(=O)OC: 10.2, 9.1
COC(=O)CC=CCC=O + O ⇌ CO + O=CCC=CCC(=O)O: 4.9, 3.6
COC(=O)CC=CCC=O + CO ⇌ COC(=O)CC=CCC(O)OC: -12.6, 0.5
COC(=O)CC=CCC=O + Br ⇌ COC(=O)CC(Br)CCC=O: -17.8, -6.5
COC(=O)CC=CCC=O + ClCl ⇌ O=CCC=CCC(=O)OCCl + Cl: -26.5, -24.8
COC(=O)CC=CCC=O + CN ⇌ CN=CCC=CCC(=O)OC + O: -5.0, -3.5
COC(=O)CC=CCC=O + O ⇌ COC(=O)CC(O)CCC=O: -14.8, -2.7